Effects of one substituent, calculated (gas phase, 298.15 K, ±0.02 eV):

Bond dissociation enthalpy:

substituent	molecule	product	bond dissociation enthalpy (eV)
mercapto	FC(F)COCOCS	[CH2]OCC(F)F + [O]CS	3.880
vinyl	C=CCOCOCC(F)F	C=CC[O] + [CH2]OCC(F)F	3.903
phenoxy	FC(F)COCOCOc1ccccc1	[CH2]OCC(F)F + [O]COc1ccccc1	3.858
methoxymethyl	COCCOCOCC(F)F	COCC[O] + [CH2]OCC(F)F	3.867
H	COCOCC(F)F	C[O] + [CH2]OCC(F)F	3.889
fluoromethyl	FCCOCOCC(F)F	[O]CCF + [CH2]OCC(F)F	3.921

substituent	molecule	product	bond dissociation enthalpy (eV)
isopropyl	CSc1ccc2c(C(C)C)c[nH]c2c1	CSc1[c]c2[nH]cc(C(C)C)c2cc1 + [H]	4.887
methylsulfonyl	CSc1ccc2c(S(C)(=O)=O)c[nH]c2c1	CSc1[c]c2[nH]cc(S(C)(=O)=O)c2cc1 + [H]	4.898
hydroxy	CSc1ccc2c(O)c[nH]c2c1	CSc1[c]c2[nH]cc(O)c2cc1 + [H]	4.911
chloro	CSc1ccc2c(Cl)c[nH]c2c1	CSc1[c]c2[nH]cc(Cl)c2cc1 + [H]	4.898
H	CSc1ccc2cc[nH]c2c1	CSc1[c]c2[nH]ccc2cc1 + [H]	4.896
methoxycarbonyl	COC(=O)c1c[nH]c2cc(SC)ccc12	COC(=O)c1c[nH]c2[c]c(SC)ccc12 + [H]	4.914
cyano	CSc1ccc2c(C#N)c[nH]c2c1	CSc1[c]c2[nH]cc(C#N)c2cc1 + [H]	4.903
amino	CSc1ccc2c(N)c[nH]c2c1	CSc1[c]c2[nH]cc(N)c2cc1 + [H]	4.894

Proton affinity:

substituent	molecule	product	proton affinity (eV)
formyl	O=Cc1cc(C2CO2)[nH]n1	O=Cc1cc(C2CO2)[nH][nH+]1	9.109
cyanomethyl	N#CCc1cc(C2CO2)[nH]n1	N#CCc1cc(C2CO2)[nH][nH+]1	9.237
methyl	Cc1cc(C2CO2)[nH]n1	Cc1cc(C2CO2)[nH][nH+]1	9.599
dihydroxyboryl	OB(O)c1cc(C2CO2)[nH]n1	OB(O)c1cc(C2CO2)[nH][nH+]1	9.564
cyano	N#Cc1cc(C2CO2)[nH]n1	N#Cc1cc(C2CO2)[nH][nH+]1	8.773
benzyl	c1ccc(Cc2cc(C3CO3)[nH]n2)cc1	c1ccc(Cc2cc(C3CO3)[nH][nH+]2)cc1	9.791
H	c1cc(C2CO2)[nH]n1	c1cc(C2CO2)[nH][nH+]1	9.409